## Calculated deprotonation enthalpies (gas phase, 298.15 K, machine-learned potential, ±1.8 kJ/mol)

### C1CCCNCC1

| ion formed | atom | deprotonation enthalpy (kJ/mol) |
| --- | --- | --- |
| C1CCC[N-]CC1 | N | 1633 |

### CN(C)CSCS

| ion formed | atom | deprotonation enthalpy (kJ/mol) |
| --- | --- | --- |
| CN(C)CSC[S-] | S | 1436 |

### NCCC=CCl

| ion formed | atom | deprotonation enthalpy (kJ/mol) |
| --- | --- | --- |
| [NH-]CCC=CCl | N | 1632 |

### NC1CSC(N)C1

| ion formed | atom | deprotonation enthalpy (kJ/mol) |
| --- | --- | --- |
| [NH-]C1CSC(N)C1 | N | 1598 |

### CCC=CCN[N+](=O)[O-]

| ion formed | atom | deprotonation enthalpy (kJ/mol) |
| --- | --- | --- |
| CCC=CC[N-][N+](=O)[O-] | N | 1425 |

### C=Cc1cnccc1S

| ion formed | atom | deprotonation enthalpy (kJ/mol) |
| --- | --- | --- |
| C=Cc1cnccc1[S-] | S | 1378 |

### c1[nH]cc2c1CCC2

| ion formed | atom | deprotonation enthalpy (kJ/mol) |
| --- | --- | --- |
| c1[n-]cc2c1CCC2 | N | 1508 |

### CCC(=O)C=CCC=O

| ion formed | atom | deprotonation enthalpy (kJ/mol) |
| --- | --- | --- |
| CCC(=O)C=C[CH-]C=O | C | 1391 |

### C#CCC1NC1N

| ion formed | atom | deprotonation enthalpy (kJ/mol) |
| --- | --- | --- |
| [C-]#CCC1NC1N | C | 1556 |
| C#CCC1[N-]C1N | N | 1586 |